Enthalpies of homolysis (calculated, isolated molecules, 298.15 K, some bonds left out, ±0.02 eV)

NC(=O)c1ccncc1

bond: radicals formed | enthalpy of homolysis (eV)
C-H: NC(=O)c1[c]cncc1 + [H] | 4.830
N-H: [NH]C(=O)c1ccncc1 + [H] | 4.820
C-H: NC(=O)c1c[c]ncc1 + [H] | 4.662
C-N: [NH2] + O=[C]c1ccncc1 | 4.305
C-C: N[C]=O + [c]1ccncc1 | 4.282

N#CC1Cc2nc(F)[nH]c21

C-F: N#CC1Cc2n[c][nH]c21 + [F] | 5.588
C-C: [C]#N + Fc1nc2c([nH]1)[CH]C2 | 4.818
C-H: N#CC1[CH]c2nc(F)[nH]c21 + [H] | 4.112
N-H: N#CC1CC2=C1[N]C(F)=N2 + [H] | 3.850
C-H: N#C[C]1Cc2nc(F)[nH]c21 + [H] | 3.682

COCC(=O)N(C)CN

N-H: COCC(=O)N(C)C[NH] + [H] | 4.405
C-H: [CH2]OCC(=O)N(C)CN + [H] | 4.191
C-H: [CH2]N(CN)C(=O)COC + [H] | 4.057
C-H: COCC(=O)N(C)[CH]N + [H] | 4.035
C-N: COC[C]=O + C[N]CN | 3.934
C-N: COCC(=O)[N]CN + [CH3] | 3.928
C-N: C[N]C(=O)COC + [CH2]N | 3.751
C-O: [CH3] + CN(CN)C(=O)C[O] | 3.612
C-N: [CH2]N(C)C(=O)COC + [NH2] | 3.554
C-O: C[O] + [CH2]C(=O)N(C)CN | 3.516
C-C: [CH2]OC + CN([C]=O)CN | 3.510